Calculated conformers (gas phase, atoms numbered as in the SMILES, hydrogens last, machine-learned potential, ±0.4 kJ/mol)

CC[C@@H]1C[C@H](F)C(=O)O1:

conformer  shape             relative energy (kJ/mol)
1          C1-C2-C3-C4 180°  0.00
2          C1-C2-C3-C4 176°  2.14
3          C1-C2-C3-C4 -73°  3.58
4          C1-C2-C3-C4 58°   7.15

COC(=O)[C@@H](CCF)N=O:

conformer  shape                                                                                      relative energy (kJ/mol)
1          C1-O2-C3-O4 -2°; O2-C3-C5-C6 159°; C3-C5-C6-C7 -66°; C5-C6-C7-F8 -58°; C3-C5-N9-O10 -124°  0.00
2          C1-O2-C3-O4 -2°; O2-C3-C5-C6 158°; C3-C5-C6-C7 -167°; C5-C6-C7-F8 60°; C3-C5-N9-O10 -119°  2.78
3          C1-O2-C3-O4 0°; O2-C3-C5-C6 -65°; C3-C5-C6-C7 -163°; C5-C6-C7-F8 62°; C3-C5-N9-O10 -124°   6.34
4          C1-O2-C3-O4 3°; O2-C3-C5-C6 134°; C3-C5-C6-C7 -77°; C5-C6-C7-F8 58°; C3-C5-N9-O10 135°     6.90
5          C1-O2-C3-O4 1°; O2-C3-C5-C6 -51°; C3-C5-C6-C7 -169°; C5-C6-C7-F8 64°; C3-C5-N9-O10 130°    7.83

C#CCc1ccc(OC(C)=O)o1:

conformer  shape                                                   relative energy (kJ/mol)
1          C2-C3-C4-C5 0°; C6-C7-O8-C9 -4°; C7-O8-C9-C10 179°      0.00
2          C2-C3-C4-C5 -4°; C6-C7-O8-C9 -106°; C7-O8-C9-C10 -179°  0.95
3          C2-C3-C4-C5 114°; C6-C7-O8-C9 -1°; C7-O8-C9-C10 -180°   3.20

NC(=O)[C@@]12CSCC[C@@H]1CCS2:

conformer  shape                                                                                             relative energy (kJ/mol)
1          H13-N1-C2-O3 -175°; N1-C2-C4-C5 107°; C2 on C4 equatorial; S12 on C4 axial; C10 on C9 equatorial  0.00
2          H13-N1-C2-O3 -162°; N1-C2-C4-C5 52°; C2 on C4 axial; S12 on C4 equatorial; C10 on C9 axial        6.45
3          H13-N1-C2-O3 173°; N1-C2-C4-C5 134°                                                               11.95
4          H13-N1-C2-O3 -158°; N1-C2-C4-C5 62°                                                               12.07

NCc1n[nH]c(NC(=O)c2ccc3c(C(=O)O)cccc3c2)n1:

conformer  shape                                                                                                                       relative energy (kJ/mol)
1          H24-N1-C2-C3 56°; N1-C2-C3-N4 117°; N5-C6-N7-C8 1°; C6-N7-C8-O9 1°; N7-C8-C10-C11 -160°; hydrogen bond N5-H···O9 2.11 Å     0.00
2          H24-N1-C2-C3 56°; N1-C2-C3-N4 -2°; N5-C6-N7-C8 1°; C6-N7-C8-O9 2°; N7-C8-C10-C11 -156°; hydrogen bond N5-H···O9 2.11 Å      0.55
3          H24-N1-C2-C3 172°; N1-C2-C3-N4 127°; N5-C6-N7-C8 -2°; C6-N7-C8-O9 0°; N7-C8-C10-C11 -21°; hydrogen bond N5-H···O9 2.11 Å    3.26
4          H24-N1-C2-C3 -55°; N1-C2-C3-N4 -130°; N5-C6-N7-C8 -2°; C6-N7-C8-O9 -2°; N7-C8-C10-C11 155°; hydrogen bond N5-H···O9 2.12 Å  4.41
5          H24-N1-C2-C3 -45°; N1-C2-C3-N4 27°; N5-C6-N7-C8 -1°; C6-N7-C8-O9 0°; N7-C8-C10-C11 -16°; hydrogen bond N5-H···O9 2.10 Å     5.32

C=CCNc1cccc(C(=O)OC)c1:

conformer  shape                                                                                             relative energy (kJ/mol)
1          C1-C2-C3-N4 -121°; C2-C3-N4-C5 179°; C3-N4-C5-C6 -165°; C8-C9-C10-O11 180°; C9-C10-O12-C13 -180°  0.00
2          C1-C2-C3-N4 2°; C2-C3-N4-C5 88°; C3-N4-C5-C6 -21°; C8-C9-C10-O11 180°; C9-C10-O12-C13 180°        0.05
3          C1-C2-C3-N4 -3°; C2-C3-N4-C5 -87°; C3-N4-C5-C6 -163°; C8-C9-C10-O11 178°; C9-C10-O12-C13 179°     0.47
4          C1-C2-C3-N4 1°; C2-C3-N4-C5 70°; C3-N4-C5-C6 15°; C8-C9-C10-O11 -177°; C9-C10-O12-C13 -180°       0.54
5          C1-C2-C3-N4 120°; C2-C3-N4-C5 -178°; C3-N4-C5-C6 -19°; C8-C9-C10-O11 178°; C9-C10-O12-C13 179°    0.92